## Computed conformers (gas phase, atoms numbered as in the SMILES, hydrogens last, from a machine-learned potential, ±0.4 kJ/mol)

### Cc1ccc([C@@H](CC(N)=O)N=O)cc1

| conformer | shape | ΔE (kJ/mol) |
| --- | --- | --- |
| 1 | C4-C5-C6-C7 119°; C5-C6-C7-C8 -171°; C6-C7-C8-N9 -150°; C7-C8-N9-H23 174°; C5-C6-N11-O12 -122° | 0.0 |
| 2 | C4-C5-C6-C7 103°; C5-C6-C7-C8 -69°; C6-C7-C8-N9 136°; C7-C8-N9-H23 -9°; C5-C6-N11-O12 -119° | 0.5 |
| 3 | C4-C5-C6-C7 104°; C5-C6-C7-C8 -68°; C6-C7-C8-N9 134°; C7-C8-N9-H23 -9°; C5-C6-N11-O12 -119° | 0.6 |
| 4 | C4-C5-C6-C7 109°; C5-C6-C7-C8 -63°; C6-C7-C8-N9 109°; C7-C8-N9-H23 -16°; C5-C6-N11-O12 127° | 3.1 |

### Cc1ccc([C@@H](CCF)N=O)cc1

| conformer | shape | ΔE (kJ/mol) |
| --- | --- | --- |
| 1 | C4-C5-C6-C7 113°; C5-C6-C7-C8 -62°; C6-C7-C8-F9 -58°; C5-C6-N10-O11 -115° | 0.0 |
| 2 | C4-C5-C6-C7 123°; C5-C6-C7-C8 -172°; C6-C7-C8-F9 63°; C5-C6-N10-O11 118° | 2.3 |
| 3 | C4-C5-C6-C7 -58°; C5-C6-C7-C8 -64°; C6-C7-C8-F9 -60°; C5-C6-N10-O11 -2° | 3.6 |
| 4 | C4-C5-C6-C7 121°; C5-C6-C7-C8 -63°; C6-C7-C8-F9 -179°; C5-C6-N10-O11 122° | 3.8 |
| 5 | C4-C5-C6-C7 125°; C5-C6-C7-C8 -173°; C6-C7-C8-F9 180°; C5-C6-N10-O11 117° | 5.2 |